**Electron affinities of radicals, computed (gas phase, 298.15 K, from a machine-learned potential, ±0.7 kcal/mol)**

radical: anion; electron affinity (kcal/mol)
[NH]C(C=Cc1ccccn1)c1nnsn1: [NH-]C(C=Cc1ccccn1)c1nnsn1; 40.8
C[Si](C)(CC[N]c1cccc2ccsc12)c1ccccc1: C[Si](C)(CC[N-]c1cccc2ccsc12)c1ccccc1; 46.9